**Enthalpies of homolysis of CC(=O)Nc1cnccc1S(C)(=O)=O, calculated (gas phase, 298.15 K, ±2 kJ/mol)**

| bond | radicals formed | enthalpy of homolysis (kJ/mol) |
| --- | --- | --- |
| C-S | CC(=O)Nc1cnccc1[S](=O)=O + [CH3] | 307.8 |
| C-S | CC(=O)Nc1[c]ccnc1 + C[S](=O)=O | 346.6 |
| C-N | C[C]=O + CS(=O)(=O)c1ccncc1[NH] | 360.3 |
| C-C | [CH3] + CS(=O)(=O)c1ccncc1N[C]=O | 374.6 |
| C-H | [CH2]C(=O)Nc1cnccc1S(C)(=O)=O + [H] | 409.4 |
| N-H | CC(=O)[N]c1cnccc1S(C)(=O)=O + [H] | 422.6 |
| C-H | [CH2]S(=O)(=O)c1ccncc1NC(C)=O + [H] | 438.3 |
| C-H | CC(=O)Nc1[c]nccc1S(C)(=O)=O + [H] | 451.9 |
| C-H | CC(=O)Nc1cn[c]cc1S(C)(=O)=O + [H] | 454.0 |
| C-N | CC([NH])=O + CS(=O)(=O)c1[c]cncc1 | 474.1 |
| C-H | CC(=O)Nc1cnc[c]c1S(C)(=O)=O + [H] | 480.0 |